Calculated bond strengths of O=C(O)c1cccc(C(=O)NCCO)c1 (gas phase, 298.15 K, ±3 kJ/mol)

bond: radicals formed | bond dissociation enthalpy (kJ/mol)
C-O: O=[C]c1cccc(C(=O)NCCO)c1 + [OH] | 461
C-C: O=[C]O + O=C(NCCO)c1c[c]ccc1 | 448
C-C: O=C(O)c1c[c]ccc1 + O=[C]NCCO | 428
C-N: O=[C]c1cccc(C(=O)O)c1 + [NH]CCO | 407
C-N: [NH]C(=O)c1cccc(C(=O)O)c1 + [CH2]CO | 407
C-C: [CH2]NC(=O)c1cccc(C(=O)O)c1 + [CH2]O | 342
C-O: [CH2]CNC(=O)c1cccc(C(=O)O)c1 + [OH] | 404
O-H: [O]C(=O)c1cccc(C(=O)NCCO)c1 + [H] | 461
C-H: O=C(O)c1[c]ccc(C(=O)NCCO)c1 + [H] | 477
C-H: O=C(O)c1c[c]cc(C(=O)NCCO)c1 + [H] | 474
C-H: O=C(NCCO)c1[c]ccc(C(=O)O)c1 + [H] | 471
N-H: O=C(O)c1cccc(C(=O)[N]CCO)c1 + [H] | 445
C-H: O=C(O)c1cccc(C(=O)N[CH]CO)c1 + [H] | 391
C-H: O=C(O)c1cccc(C(=O)NC[CH]O)c1 + [H] | 388
O-H: [O]CCNC(=O)c1cccc(C(=O)O)c1 + [H] | 443
C-H: O=C(O)c1[c]c(C(=O)NCCO)ccc1 + [H] | 468